Conformers, computed (isolated molecules, atoms numbered as in the SMILES, hydrogens last, ±0.4 kJ/mol):

C=C(C)CCCSC:

conformer: shape, ΔE (kJ/mol)
1: C1-C2-C4-C5 -114°; C2-C4-C5-C6 60°; C4-C5-C6-S7 61°; C5-C6-S7-C8 67°, 0.00
2: C1-C2-C4-C5 -113°; C2-C4-C5-C6 60°; C4-C5-C6-S7 65°; C5-C6-S7-C8 -180°, 1.28
3: C1-C2-C4-C5 -119°; C2-C4-C5-C6 59°; C4-C5-C6-S7 -180°; C5-C6-S7-C8 -70°, 1.37
4: C1-C2-C4-C5 -121°; C2-C4-C5-C6 60°; C4-C5-C6-S7 -180°; C5-C6-S7-C8 72°, 1.37
5: C1-C2-C4-C5 -119°; C2-C4-C5-C6 60°; C4-C5-C6-S7 178°; C5-C6-S7-C8 179°, 1.61

C=C(C)CCCc1ccc(Cl)cc1:

1: C1-C2-C4-C5 122°; C2-C4-C5-C6 -61°; C4-C5-C6-C7 -63°; C5-C6-C7-C8 -66°, 0.00
2: C1-C2-C4-C5 120°; C2-C4-C5-C6 -60°; C4-C5-C6-C7 -180°; C5-C6-C7-C8 -93°, 2.13
3: C1-C2-C4-C5 -2°; C2-C4-C5-C6 -179°; C4-C5-C6-C7 -63°; C5-C6-C7-C8 -72°, 3.09
4: C1-C2-C4-C5 -111°; C2-C4-C5-C6 178°; C4-C5-C6-C7 65°; C5-C6-C7-C8 -105°, 3.40
5: C1-C2-C4-C5 1°; C2-C4-C5-C6 -179°; C4-C5-C6-C7 -179°; C5-C6-C7-C8 93°, 3.43

C=C(C)CCCc1ccc(N)cc1:

1: C1-C2-C4-C5 -122°; C2-C4-C5-C6 61°; C4-C5-C6-C7 63°; C5-C6-C7-C8 -113°; C9-C10-N11-H27 155°, 0.00
2: C1-C2-C4-C5 -120°; C2-C4-C5-C6 59°; C4-C5-C6-C7 179°; C5-C6-C7-C8 -87°; C9-C10-N11-H27 -28°, 2.05
3: C1-C2-C4-C5 1°; C2-C4-C5-C6 180°; C4-C5-C6-C7 63°; C5-C6-C7-C8 -106°; C9-C10-N11-H27 -156°, 2.46
4: C1-C2-C4-C5 0°; C2-C4-C5-C6 180°; C4-C5-C6-C7 62°; C5-C6-C7-C8 70°; C9-C10-N11-H27 -28°, 2.59
5: C1-C2-C4-C5 0°; C2-C4-C5-C6 -180°; C4-C5-C6-C7 180°; C5-C6-C7-C8 -89°; C9-C10-N11-H27 -156°, 3.15